Reaction enthalpies from bond strengths, computed (isolated molecules, 298.15 K, bond dissociation enthalpies in kJ/mol, from a machine-learned potential, ±2 kJ/mol):

CCN=CCF + chlorine (ClCl) → CCN=CCl + FCCl
Broken: C-C in CCN=CCF 375.6, Cl-Cl in chlorine (ClCl) 242.0
Formed: C-Cl in CCN=CCl 362.3, C-Cl in FCCl 355.1
ΔH = 617.6 - 717.4 = -99.8 kJ/mol

OCc1cc[nH]c1O + hydrogen ([H][H]) → Oc1ccc[nH]1 + methanol (CO)
Broken: C-C in OCc1cc[nH]c1O 458.7, H-H in hydrogen ([H][H]) 435.4
Formed: C-H in Oc1ccc[nH]1 502.7, C-H in methanol (CO) 401.6
ΔH = 894.1 - 904.3 = -10.2 kJ/mol

CC(=O)Oc1cccc(O)c1C(C)=O + chloromethane (CCl) → methanol (CO) + CC(=O)Oc1cccc(Cl)c1C(C)=O
Broken: O-C in CC(=O)Oc1cccc(O)c1C(C)=O 481.7, C-Cl in chloromethane (CCl) 349.7
Formed: O-C in methanol (CO) 384.1, C-Cl in CC(=O)Oc1cccc(Cl)c1C(C)=O 387.8
ΔH = 831.4 - 771.9 = 59.5 kJ/mol

N#Cc1ccc(CCF)cc1 + chloromethane (CCl) → Cc1ccc(C#N)cc1 + FCCCl
Broken: C-C in N#Cc1ccc(CCF)cc1 434.8, C-Cl in chloromethane (CCl) 349.7
Formed: C-C in Cc1ccc(C#N)cc1 435.8, C-Cl in FCCCl 352.2
ΔH = 784.5 - 788.0 = -3.5 kJ/mol